# Deprotonation enthalpies of FC(F)(F)c1cscc1S, computed (isolated molecules, 298.15 K, ±0.5 kcal/mol)

ion formed: atom | deprotonation enthalpy (kcal/mol)
- FC(F)(F)c1cscc1[S-]: S | 333.4